Computed bond lengths and angles of C=CCC(=O)Nc1cccc(C)c1 (gas phase, atoms numbered as in the SMILES, hydrogens last)

bond,length (Å)
C1=C2,1.333
C2-C3,1.497
C3-C4,1.527
C4=O5,1.216
C4-N6,1.364
N6-C7,1.406
C7:C8,1.398
C8:C9,1.384
C9:C10,1.392
C10:C11,1.391
C11-C12,1.503
C11:C13,1.397
C13:C7,1.392

angle,value (degrees)
C1-C2-C3,124.1
C2-C3-C4,115.0
C3-C4-O5,121.4
C3-C4-N6,113.8
O5-C4-N6,124.8
C4-N6-C7,129.0
N6-C7-C8,116.7
N6-C7-C13,123.3
C8-C7-C13,119.9
C7-C8-C9,119.9
C8-C9-C10,120.3
C9-C10-C11,120.2
C10-C11-C12,120.9
C10-C11-C13,119.7